Conformers (computed, isolated molecules, atoms numbered as in the SMILES, hydrogens last, ±0.4 kJ/mol):

C#CC[C@@H]1C(=O)OC[C@@H]1C=O

{"conformer": "1", "shape": "C2-C3-C4-C5 176°; C8-C9-C10-O11 -86°", "relative_energy_kj_per_mol": 0.0}
{"conformer": "2", "shape": "C2-C3-C4-C5 66°; C8-C9-C10-O11 -170°", "relative_energy_kj_per_mol": 3.0}
{"conformer": "3", "shape": "C2-C3-C4-C5 59°; C8-C9-C10-O11 7°", "relative_energy_kj_per_mol": 4.6}
{"conformer": "4", "shape": "C2-C3-C4-C5 -173°; C8-C9-C10-O11 117°", "relative_energy_kj_per_mol": 6.6}
{"conformer": "5", "shape": "C2-C3-C4-C5 -78°; C8-C9-C10-O11 141°", "relative_energy_kj_per_mol": 10.6}

C#CC[C@@H]1C(=O)OC[C@H]1C=O

{"conformer": "1", "shape": "C2-C3-C4-C5 178°; C8-C9-C10-O11 46°", "relative_energy_kj_per_mol": 0.0}
{"conformer": "2", "shape": "C2-C3-C4-C5 -177°; C8-C9-C10-O11 7°", "relative_energy_kj_per_mol": 0.3}
{"conformer": "3", "shape": "C2-C3-C4-C5 68°; C8-C9-C10-O11 116°", "relative_energy_kj_per_mol": 0.6}
{"conformer": "4", "shape": "C2-C3-C4-C5 66°; C8-C9-C10-O11 127°", "relative_energy_kj_per_mol": 2.9}
{"conformer": "5", "shape": "C2-C3-C4-C5 179°; C8-C9-C10-O11 122°", "relative_energy_kj_per_mol": 5.2}

O=CCOC(=O)[C@@H](O)Br

{"conformer": "1", "shape": "O1-C2-C3-O4 -1°; C2-C3-O4-C5 76°; C3-O4-C5-O6 3°; O4-C5-C7-O8 161°; C5-C7-O8-H14 28°; hydrogen bond O8-H···O6 2.17 Å", "relative_energy_kj_per_mol": 0.0}
{"conformer": "2", "shape": "O1-C2-C3-O4 179°; C2-C3-O4-C5 -69°; C3-O4-C5-O6 -4°; O4-C5-C7-O8 159°; C5-C7-O8-H14 30°; hydrogen bond O8-H···O6 2.18 Å", "relative_energy_kj_per_mol": 1.5}
{"conformer": "3", "shape": "O1-C2-C3-O4 0°; C2-C3-O4-C5 -74°; C3-O4-C5-O6 -5°; O4-C5-C7-O8 159°; C5-C7-O8-H14 30°; hydrogen bond O8-H···O6 2.18 Å", "relative_energy_kj_per_mol": 3.8}
{"conformer": "4", "shape": "O1-C2-C3-O4 -166°; C2-C3-O4-C5 -167°; C3-O4-C5-O6 -4°; O4-C5-C7-O8 160°; C5-C7-O8-H14 29°; hydrogen bond O8-H···O6 2.18 Å", "relative_energy_kj_per_mol": 5.0}
{"conformer": "5", "shape": "O1-C2-C3-O4 -1°; C2-C3-O4-C5 -76°; C3-O4-C5-O6 -3°; O4-C5-C7-O8 -37°; C5-C7-O8-H14 41°", "relative_energy_kj_per_mol": 8.9}

COCNC(=O)Cc1ccc(C)cc1

{"conformer": "1", "shape": "C1-O2-C3-N4 70°; O2-C3-N4-C5 -101°; C3-N4-C5-O6 -4°; N4-C5-C7-C8 -12°; C5-C7-C8-C9 93°", "relative_energy_kj_per_mol": 0.0}
{"conformer": "2", "shape": "C1-O2-C3-N4 69°; O2-C3-N4-C5 -101°; C3-N4-C5-O6 -3°; N4-C5-C7-C8 -14°; C5-C7-C8-C9 93°", "relative_energy_kj_per_mol": 0.0}
{"conformer": "3", "shape": "C1-O2-C3-N4 70°; O2-C3-N4-C5 -100°; C3-N4-C5-O6 -3°; N4-C5-C7-C8 2°; C5-C7-C8-C9 -89°", "relative_energy_kj_per_mol": 0.1}
{"conformer": "4", "shape": "C1-O2-C3-N4 173°; O2-C3-N4-C5 -90°; C3-N4-C5-O6 -11°; N4-C5-C7-C8 -1°; C5-C7-C8-C9 92°", "relative_energy_kj_per_mol": 7.8}
{"conformer": "5", "shape": "C1-O2-C3-N4 -176°; O2-C3-N4-C5 93°; C3-N4-C5-O6 10°; N4-C5-C7-C8 9°; C5-C7-C8-C9 80°", "relative_energy_kj_per_mol": 8.0}

C#C[C@@H]1N[C@@H]1N

{"conformer": "1", "shape": "N4-C5-N6-H11 72°", "relative_energy_kj_per_mol": 0.0}
{"conformer": "2", "shape": "N4-C5-N6-H11 -51°", "relative_energy_kj_per_mol": 0.2}
{"conformer": "3", "shape": "N4-C5-N6-H11 -129°", "relative_energy_kj_per_mol": 2.6}

CCn1nnnc1F

{"conformer": "1", "shape": "C1-C2-N3-N4 -81°", "relative_energy_kj_per_mol": 0.0}
{"conformer": "2", "shape": "C1-C2-N3-N4 -180°", "relative_energy_kj_per_mol": 9.1}